Calculated bonds broken and formed (gas phase, 298.15 K, bond dissociation enthalpies in kcal/mol, machine-learned potential, ±0.5 kcal/mol):

CC(=O)CCCS(C)=O + [H][H] → C + CS(=O)CCCC=O
Broken: C-C in CC(=O)CCCS(C)=O 86.1, H-H in [H][H] 104.1
Formed: C-H in C 104.7, C-H in CS(=O)CCCC=O 89.9
ΔH = 190.2 - 194.6 = -4.4 kcal/mol

CC(=O)CCCc1ccccc1 + OO → O + CC(=O)C(O)CCc1ccccc1
Broken: H-C in CC(=O)CCCc1ccccc1 92.4, O-O in OO 50.1
Formed: H-O in O 118.6, C-O in CC(=O)C(O)CCc1ccccc1 90.1
ΔH = 142.5 - 208.7 = -66.2 kcal/mol

CC(=O)CCF + C → CCCF + CC=O
Broken: C-C in CC(=O)CCF 83.9, C-H in C 104.7
Formed: C-C in CCCF 90.7, C-H in CC=O 89.1
ΔH = 188.6 - 179.8 = 8.8 kcal/mol

CC(=O)CCO + ClCl → O=C(Cl)CCO + CCl
Broken: C-C in CC(=O)CCO 85.7, Cl-Cl in ClCl 57.8
Formed: C-Cl in O=C(Cl)CCO 84.6, C-Cl in CCl 83.6
ΔH = 143.5 - 168.2 = -24.7 kcal/mol